Computed reaction enthalpies from bond strengths (isolated molecules, 298.15 K, bond dissociation enthalpies in kJ/mol, machine-learned potential, ±2 kJ/mol)

N#Cc1ccc(CCC(N)=O)cc1 + ammonia, N -> N#CN + NC(=O)CCc1ccccc1; broken C-C in N#Cc1ccc(CCC(N)=O)cc1 562.9, N-H in ammonia, N 448.6; formed C-N in N#CN 489.3, C-H in NC(=O)CCc1ccccc1 472.0; ΔH 1011.5 - 961.3 = 50.2 kJ/mol

CP(C)CC(=NO)c1ccccc1 + hydrogen fluoride, F -> CP(C)CC(F)=NO + benzene, c1ccccc1; broken C-C in CP(C)CC(=NO)c1ccccc1 460.5, F-H in hydrogen fluoride, F 570.3; formed C-F in CP(C)CC(F)=NO 502.7, C-H in benzene, c1ccccc1 471.0; ΔH 1030.8 - 973.7 = 57.1 kJ/mol